**Geometry and vibrations (calculated, isolated molecules, Å, at the energy minimum)**

**COCc1cccc([C@H]2CO2)c1, C10H12O2**

24
COCc1cccc([C@H]2CO2)c1
C -0.90 3.18 -0.99
O 0.41 2.88 -1.44
C 1.07 1.98 -0.58
C 0.48 0.58 -0.63
C 0.14 0.01 -1.85
C -0.38 -1.27 -1.90
C -0.57 -2.00 -0.73
C -0.22 -1.44 0.50
C -0.39 -2.23 1.75
C 0.68 -2.33 2.74
O -0.46 -1.50 2.97
C 0.29 -0.14 0.54
H -0.87 3.62 0.01
H -1.31 3.91 -1.69
H -1.53 2.29 -0.98
H 2.10 1.96 -0.92
H 1.05 2.35 0.45
H 0.28 0.58 -2.76
H -0.65 -1.71 -2.85
H -0.98 -3.00 -0.76
H -1.10 -3.05 1.68
H 1.60 -1.79 2.55
H 0.74 -3.20 3.38
H 0.52 0.30 1.50

Vibrational wavenumbers, cm⁻¹: 22, 59, 94, 126, 152, 166, 232, 258, 346, 366, 404, 435, 461, 557, 584, 649, 713, 746, 808, 858, 868, 916, 926, 938, 965, 999, 1015, 1016, 1042, 1102, 1108, 1148, 1154, 1174, 1182, 1184, 1187, 1226, 1262, 1281, 1301, 1330, 1345, 1390, 1433, 1474, 1484, 1497, 1500, 1517, 1521, 1534, 1641, 1660, 2997, 3002, 3064, 3086, 3106, 3138, 3144, 3173, 3174, 3188, 3202, 3205
Zero-point energy: 125.6 kcal/mol
Entropy at 298.15 K (vibrations below 60 cm^-1 counted as 60): 440.1 J/(mol K)
Rotational constants (GHz): 1.706, 0.547, 0.459

**COCc1cccc(CO)c1, C9H12O2**

23
COCc1cccc(CO)c1
C -3.03 0.65 0.49
O -2.91 0.31 -0.88
C -1.90 -0.66 -1.10
C -0.51 -0.13 -0.82
C -0.09 1.07 -1.40
C 1.18 1.56 -1.15
C 2.05 0.85 -0.33
C 1.66 -0.35 0.25
C 2.59 -1.12 1.15
O 2.01 -1.44 2.40
C 0.37 -0.83 0.00
H -3.85 1.35 0.57
H -3.24 -0.23 1.10
H -2.12 1.13 0.86
H -1.99 -0.94 -2.15
H -2.08 -1.55 -0.49
H -0.78 1.62 -2.03
H 1.50 2.49 -1.60
H 3.05 1.24 -0.13
H 2.83 -2.08 0.70
H 3.52 -0.57 1.27
H 1.70 -0.62 2.80
H 0.05 -1.75 0.47

Vibrational wavenumbers, cm⁻¹: 21, 31, 89, 141, 145, 218, 242, 276, 302, 364, 407, 429, 457, 504, 605, 660, 710, 755, 819, 910, 915, 935, 961, 990, 999, 1016, 1037, 1059, 1117, 1147, 1180, 1185, 1186, 1206, 1224, 1279, 1297, 1328, 1346, 1372, 1396, 1425, 1474, 1483, 1497, 1501, 1516, 1517, 1525, 1640, 1659, 2998, 3001, 3025, 3061, 3092, 3094, 3144, 3170, 3172, 3186, 3201, 3833
Zero-point energy: 122.2 kcal/mol
Entropy at 298.15 K (vibrations below 60 cm^-1 counted as 60): 434.1 J/(mol K)
Rotational constants (GHz): 1.799, 0.678, 0.555

**COCc1cccc(OC(F)(F)F)c1, C9H9F3O2**

23
COCc1cccc(OC(F)(F)F)c1
C 2.25 -0.07 -1.95
O 0.94 0.09 -2.45
C 0.08 -0.94 -2.02
C -0.22 -0.88 -0.54
C -0.23 -2.03 0.24
C -0.53 -1.95 1.60
C -0.82 -0.72 2.18
C -0.80 0.42 1.38
O -1.10 1.59 2.08
C -1.11 2.77 1.45
F 0.07 3.09 0.92
F -2.01 2.83 0.46
F -1.42 3.69 2.34
C -0.51 0.36 0.03
H 2.28 -0.04 -0.86
H 2.68 -1.01 -2.29
H 2.84 0.76 -2.34
H -0.83 -0.81 -2.60
H 0.51 -1.92 -2.27
H 0.01 -2.98 -0.21
H -0.53 -2.84 2.20
H -1.05 -0.63 3.23
H -0.49 1.24 -0.59

Vibrational wavenumbers, cm⁻¹: 16, 33, 65, 94, 113, 157, 227, 229, 234, 336, 346, 395, 430, 439, 460, 528, 545, 622, 632, 644, 702, 713, 765, 801, 887, 908, 914, 957, 992, 995, 1019, 1032, 1108, 1149, 1180, 1185, 1190, 1213, 1225, 1254, 1278, 1291, 1311, 1336, 1356, 1398, 1475, 1487, 1498, 1501, 1516, 1531, 1647, 1658, 2999, 3003, 3064, 3089, 3146, 3182, 3201, 3217, 3230
Zero-point energy: 107.4 kcal/mol
Entropy at 298.15 K (vibrations below 60 cm^-1 counted as 60): 471.9 J/(mol K)
Rotational constants (GHz): 1.026, 0.459, 0.356

**COCc1cccc(P(C)C)c1, C10H15OP**

27
COCc1cccc(P(C)C)c1
C 3.22 -0.49 0.52
O 2.36 -1.61 0.54
C 1.41 -1.54 1.59
C 0.39 -0.45 1.39
C 0.04 0.41 2.43
C -0.91 1.41 2.23
C -1.52 1.55 0.99
C -1.18 0.70 -0.07
P -2.01 0.95 -1.68
C -2.56 -0.76 -2.05
C -0.56 1.03 -2.80
C -0.22 -0.29 0.15
H 3.92 -0.64 -0.30
H 2.67 0.44 0.37
H 3.78 -0.42 1.46
H 1.92 -1.39 2.55
H 0.93 -2.51 1.61
H 0.53 0.31 3.39
H -1.17 2.07 3.04
H -2.25 2.33 0.83
H -1.74 -1.48 -1.99
H -2.98 -0.79 -3.05
H -3.34 -1.05 -1.34
H -0.01 1.96 -2.63
H -0.91 1.04 -3.84
H 0.12 0.19 -2.67
H 0.07 -0.96 -0.66

Vibrational wavenumbers, cm⁻¹: 19, 34, 74, 109, 120, 166, 198, 206, 232, 236, 264, 268, 334, 374, 410, 428, 453, 523, 630, 678, 702, 715, 723, 797, 828, 878, 888, 918, 930, 937, 958, 968, 1000, 1015, 1025, 1104, 1127, 1148, 1185, 1187, 1220, 1241, 1289, 1316, 1323, 1327, 1344, 1393, 1450, 1465, 1468, 1476, 1478, 1480, 1497, 1501, 1511, 1517, 1625, 1641, 2995, 3001, 3028, 3030, 3063, 3088, 3115, 3116, 3129, 3129, 3142, 3169, 3169, 3179, 3198
Zero-point energy: 142.8 kcal/mol
Entropy at 298.15 K (vibrations below 60 cm^-1 counted as 60): 482.3 J/(mol K)
Rotational constants (GHz): 1.148, 0.530, 0.428

**COc1ccc(-c2cccc(B(O)O)c2)cc1, C13H13BO3**

30
COc1ccc(-c2cccc(B(O)O)c2)cc1
C -1.95 2.28 4.52
O -1.97 2.82 3.21
C -1.35 2.10 2.24
C -1.39 2.64 0.96
C -0.78 1.98 -0.10
C -0.12 0.77 0.09
C 0.53 0.07 -1.04
C 1.20 0.78 -2.03
C 1.80 0.12 -3.10
C 1.74 -1.27 -3.18
C 1.08 -2.02 -2.20
B 1.02 -3.57 -2.32
O 0.43 -4.39 -1.39
O 1.60 -4.16 -3.40
C 0.48 -1.33 -1.14
C -0.08 0.24 1.38
C -0.69 0.89 2.45
H -2.49 2.99 5.14
H -0.93 2.17 4.89
H -2.45 1.31 4.55
H -1.91 3.57 0.81
H -0.84 2.41 -1.09
H 1.27 1.86 -1.96
H 2.32 0.68 -3.86
H 2.21 -1.78 -4.01
H 0.04 -3.92 -0.66
H 1.51 -5.12 -3.37
H -0.07 -1.87 -0.38
H 0.45 -0.69 1.57
H -0.63 0.45 3.44

Vibrational wavenumbers, cm⁻¹: 23, 46, 49, 74, 103, 140, 154, 204, 239, 252, 269, 334, 338, 396, 413, 425, 457, 479, 495, 520, 533, 550, 583, 595, 646, 689, 690, 719, 740, 783, 816, 827, 838, 851, 908, 946, 956, 979, 995, 1006, 1015, 1027, 1032, 1061, 1087, 1111, 1130, 1142, 1183, 1192, 1198, 1213, 1282, 1290, 1307, 1332, 1336, 1355, 1392, 1399, 1439, 1469, 1480, 1507, 1518, 1520, 1558, 1617, 1630, 1652, 1664, 3023, 3091, 3140, 3161, 3178, 3182, 3185, 3193, 3205, 3208, 3220, 3862, 3896
Zero-point energy: 149.7 kcal/mol
Entropy at 298.15 K (vibrations below 60 cm^-1 counted as 60): 516.0 J/(mol K)
Rotational constants (GHz): 1.152, 0.195, 0.170

**COc1ccc(-c2cccc(C#N)c2)cc1, C14H11NO**

27
COc1ccc(-c2cccc(C#N)c2)cc1
C 0.29 2.76 -4.15
O 1.20 2.62 -3.07
C 0.82 1.80 -2.06
C 1.74 1.67 -1.01
C 1.45 0.86 0.07
C 0.24 0.15 0.14
C -0.07 -0.71 1.30
C 0.30 -0.34 2.59
C 0.02 -1.15 3.68
C -0.66 -2.35 3.51
C -1.04 -2.73 2.22
C -1.73 -3.97 2.02
N -2.29 -4.97 1.85
C -0.75 -1.92 1.12
C -0.66 0.29 -0.91
C -0.38 1.11 -2.01
H 0.10 1.81 -4.64
H 0.76 3.45 -4.85
H -0.66 3.19 -3.81
H 2.68 2.20 -1.08
H 2.18 0.75 0.86
H 0.81 0.60 2.75
H 0.31 -0.84 4.68
H -0.89 -2.99 4.35
H -1.03 -2.25 0.13
H -1.61 -0.22 -0.88
H -1.11 1.20 -2.80

Vibrational wavenumbers, cm⁻¹: 48, 52, 78, 104, 143, 152, 202, 239, 264, 278, 336, 388, 409, 425, 466, 473, 493, 536, 565, 587, 619, 650, 696, 706, 739, 802, 811, 827, 849, 865, 922, 937, 958, 980, 1001, 1014, 1028, 1063, 1085, 1114, 1132, 1183, 1190, 1196, 1200, 1213, 1284, 1296, 1319, 1334, 1340, 1351, 1431, 1468, 1480, 1507, 1517, 1517, 1560, 1618, 1631, 1650, 1663, 2280, 3024, 3093, 3161, 3184, 3184, 3188, 3199, 3202, 3209, 3216, 3223
Zero-point energy: 133.2 kcal/mol
Entropy at 298.15 K (vibrations below 60 cm^-1 counted as 60): 482.5 J/(mol K)
Rotational constants (GHz): 1.411, 0.233, 0.205